Enthalpies of isomers (calculated, isolated molecules, 298.15 K, from a machine-learned potential, ±0.009 eV):

C3H8N2S

{"isomer": "CS[N@@]1C[C@H]1N", "relative_enthalpy_ev": 0.043}
{"isomer": "CS[N@@]1C[C@@H]1N", "relative_enthalpy_ev": 0.000}

C10H16O2S2

{"isomer": "COC(=O)[C@@H]1CCS[C@@H]2CSCC[C@H]21", "relative_enthalpy_ev": 0.129}
{"isomer": "COC(=O)[C@@H]1CCS[C@@H]2CSCC[C@@H]21", "relative_enthalpy_ev": 0.036}
{"isomer": "COC(=O)[C@@H]1CCS[C@H]2CSCC[C@H]21", "relative_enthalpy_ev": 0.020}
{"isomer": "COC(=O)[C@@H]1CCS[C@H]2CSCC[C@@H]21", "relative_enthalpy_ev": 0.000}